Conformers (calculated, isolated molecules, atoms numbered as in the SMILES, hydrogens last, machine-learned potential, ±0.4 kJ/mol)

**C=C(NC(C)=O)[C@H]1NCSc2nc3c(nc21)[C@H](Cl)C[C@@H]3C(F)F**

conformer,shape,energy above the lowest (kJ/mol)
1,C1-C2-N3-C4 -164°; C2-N3-C4-C5 -169°; C1-C2-C7-N8 100°; C19-C20-C21-F22 -53°; hydrogen bond N8-H···O6 2.01 Å,0.0
2,C1-C2-N3-C4 -5°; C2-N3-C4-C5 -179°; C1-C2-C7-N8 -133°; C19-C20-C21-F22 63°,1.2
3,C1-C2-N3-C4 -3°; C2-N3-C4-C5 175°; C1-C2-C7-N8 -133°; C19-C20-C21-F22 64°,1.2
4,C1-C2-N3-C4 -3°; C2-N3-C4-C5 180°; C1-C2-C7-N8 10°; C19-C20-C21-F22 -55°; hydrogen bond N3-H···N15 2.01 Å,1.6
5,C1-C2-N3-C4 -4°; C2-N3-C4-C5 -179°; C1-C2-C7-N8 9°; C19-C20-C21-F22 52°; hydrogen bond N3-H···N15 2.01 Å,8.2

**C=C(NC(C)=O)OC(=O)[C@H]1[C@@H](C=O)C[C@@H]1N(CO)c1nn[nH]n1**

conformer,shape,energy above the lowest (kJ/mol)
1,C1-C2-N3-C4 -7°; C2-N3-C4-C5 -176°; C1-C2-O7-C8 99°; C2-O7-C8-O9 -9°; O7-C8-C10-C11 -178°; hydrogen bond N3-H···N20 2.12 Å,0.0
2,C1-C2-N3-C4 -2°; C2-N3-C4-C5 -179°; C1-C2-O7-C8 111°; C2-O7-C8-O9 -10°; O7-C8-C10-C11 -122°; hydrogen bond N3-H···O13 2.10 Å,8.1
3,C1-C2-N3-C4 17°; C2-N3-C4-C5 -174°; C1-C2-O7-C8 131°; C2-O7-C8-O9 8°; O7-C8-C10-C11 -73°; hydrogen bond N3-H···O9 2.06 Å,14.4
4,C1-C2-N3-C4 0°; C2-N3-C4-C5 179°; C1-C2-O7-C8 93°; C2-O7-C8-O9 7°; O7-C8-C10-C11 54°,14.5

**C=C(NC(C)=O)OC(=O)[C@@H]1[C@@H](C=O)C[C@H]1N(CO)c1nn[nH]n1**

conformer,shape,energy above the lowest (kJ/mol)
1,C1-C2-N3-C4 178°; C2-N3-C4-C5 178°; C1-C2-O7-C8 115°; C2-O7-C8-O9 -12°; O7-C8-C10-C11 -35°; hydrogen bond O18-H···O9 1.91 Å,0.0
2,C1-C2-N3-C4 143°; C2-N3-C4-C5 166°; C1-C2-O7-C8 131°; C2-O7-C8-O9 -7°; O7-C8-C10-C11 42°; hydrogen bond O18-H···O6 1.80 Å,0.8
3,C1-C2-N3-C4 163°; C2-N3-C4-C5 174°; C1-C2-O7-C8 124°; C2-O7-C8-O9 -8°; O7-C8-C10-C11 -106°,3.1
4,C1-C2-N3-C4 -154°; C2-N3-C4-C5 -170°; C1-C2-O7-C8 -128°; C2-O7-C8-O9 8°; O7-C8-C10-C11 -180°,7.7
5,C1-C2-N3-C4 -21°; C2-N3-C4-C5 179°; C1-C2-O7-C8 -134°; C2-O7-C8-O9 -2°; O7-C8-C10-C11 -26°; hydrogen bond N3-H···O9 2.08 Å,16.7

**C=C(NC(C)=O)c1ccc(S)cc1**

conformer,shape,energy above the lowest (kJ/mol)
1,C1-C2-N3-C4 10°; C2-N3-C4-C5 178°; C1-C2-C7-C8 -139°; C9-C10-S11-H22 -177°,0.0
2,C1-C2-N3-C4 -6°; C2-N3-C4-C5 177°; C1-C2-C7-C8 138°; C9-C10-S11-H22 180°,0.0
3,C1-C2-N3-C4 -128°; C2-N3-C4-C5 -7°; C1-C2-C7-C8 -139°; C9-C10-S11-H22 -180°,6.2
4,C1-C2-N3-C4 -40°; C2-N3-C4-C5 -3°; C1-C2-C7-C8 146°; C9-C10-S11-H22 -180°,6.3
5,C1-C2-N3-C4 -135°; C2-N3-C4-C5 178°; C1-C2-C7-C8 37°; C9-C10-S11-H22 5°,8.4